Computed torsional profiles (gas phase, the rest relaxed at each angle, atoms numbered as in the SMILES, hydrogens last, machine-learned potential, ±0.1 kcal/mol)

CC(=S)[Si](C)(C)C

{"c1_c2_si4_c5_angle_degrees": 0, "energy_kcal_per_mol": 0.0}
{"c1_c2_si4_c5_angle_degrees": 30, "energy_kcal_per_mol": 0.0}
{"c1_c2_si4_c5_angle_degrees": 60, "energy_kcal_per_mol": 0.1}
{"c1_c2_si4_c5_angle_degrees": 90, "energy_kcal_per_mol": 0.0}
{"c1_c2_si4_c5_angle_degrees": 120, "energy_kcal_per_mol": 0.0}
{"c1_c2_si4_c5_angle_degrees": 150, "energy_kcal_per_mol": 0.0}
{"c1_c2_si4_c5_angle_degrees": 180, "energy_kcal_per_mol": 0.1}
{"c1_c2_si4_c5_angle_degrees": 210, "energy_kcal_per_mol": 0.0}
{"c1_c2_si4_c5_angle_degrees": 240, "energy_kcal_per_mol": 0.0}
{"c1_c2_si4_c5_angle_degrees": 270, "energy_kcal_per_mol": 0.0}
{"c1_c2_si4_c5_angle_degrees": 300, "energy_kcal_per_mol": 0.1}
{"c1_c2_si4_c5_angle_degrees": 330, "energy_kcal_per_mol": 0.0}

Cc1ccc([C@@H]2C=C(c3ccco3)C2)cc1

{"c7_c8_c9_c10_angle_degrees": 0, "energy_kcal_per_mol": 1.0}
{"c7_c8_c9_c10_angle_degrees": 30, "energy_kcal_per_mol": 1.6}
{"c7_c8_c9_c10_angle_degrees": 60, "energy_kcal_per_mol": 3.5}
{"c7_c8_c9_c10_angle_degrees": 90, "energy_kcal_per_mol": 5.4}
{"c7_c8_c9_c10_angle_degrees": 120, "energy_kcal_per_mol": 4.2}
{"c7_c8_c9_c10_angle_degrees": 150, "energy_kcal_per_mol": 1.2}
{"c7_c8_c9_c10_angle_degrees": 180, "energy_kcal_per_mol": 0.0}
{"c7_c8_c9_c10_angle_degrees": 210, "energy_kcal_per_mol": 1.1}
{"c7_c8_c9_c10_angle_degrees": 240, "energy_kcal_per_mol": 4.2}
{"c7_c8_c9_c10_angle_degrees": 270, "energy_kcal_per_mol": 5.5}
{"c7_c8_c9_c10_angle_degrees": 300, "energy_kcal_per_mol": 3.6}
{"c7_c8_c9_c10_angle_degrees": 330, "energy_kcal_per_mol": 1.7}

C=C(C)C1=NNCC1

{"c1_c2_c4_n5_angle_degrees": 0, "energy_kcal_per_mol": 4.0}
{"c1_c2_c4_n5_angle_degrees": 30, "energy_kcal_per_mol": 4.0}
{"c1_c2_c4_n5_angle_degrees": 60, "energy_kcal_per_mol": 5.4}
{"c1_c2_c4_n5_angle_degrees": 90, "energy_kcal_per_mol": 6.9}
{"c1_c2_c4_n5_angle_degrees": 120, "energy_kcal_per_mol": 5.4}
{"c1_c2_c4_n5_angle_degrees": 150, "energy_kcal_per_mol": 1.5}
{"c1_c2_c4_n5_angle_degrees": 180, "energy_kcal_per_mol": 0.0}
{"c1_c2_c4_n5_angle_degrees": 210, "energy_kcal_per_mol": 1.5}
{"c1_c2_c4_n5_angle_degrees": 240, "energy_kcal_per_mol": 5.4}
{"c1_c2_c4_n5_angle_degrees": 270, "energy_kcal_per_mol": 6.9}
{"c1_c2_c4_n5_angle_degrees": 300, "energy_kcal_per_mol": 5.4}
{"c1_c2_c4_n5_angle_degrees": 330, "energy_kcal_per_mol": 4.0}

N#CC[C@@H]1CC[C@@H]1CC#N

{"c6_c7_c8_c9_angle_degrees": 0, "energy_kcal_per_mol": 4.4}
{"c6_c7_c8_c9_angle_degrees": 30, "energy_kcal_per_mol": 4.1}
{"c6_c7_c8_c9_angle_degrees": 60, "energy_kcal_per_mol": 0.9}
{"c6_c7_c8_c9_angle_degrees": 90, "energy_kcal_per_mol": 1.4}
{"c6_c7_c8_c9_angle_degrees": 120, "energy_kcal_per_mol": 4.5}
{"c6_c7_c8_c9_angle_degrees": 150, "energy_kcal_per_mol": 3.5}
{"c6_c7_c8_c9_angle_degrees": 180, "energy_kcal_per_mol": 0.0}
{"c6_c7_c8_c9_angle_degrees": 210, "energy_kcal_per_mol": 1.9}
{"c6_c7_c8_c9_angle_degrees": 240, "energy_kcal_per_mol": 6.6}
{"c6_c7_c8_c9_angle_degrees": 270, "energy_kcal_per_mol": 5.3}
{"c6_c7_c8_c9_angle_degrees": 300, "energy_kcal_per_mol": 1.2}
{"c6_c7_c8_c9_angle_degrees": 330, "energy_kcal_per_mol": 1.1}

O=C1C[C@@H]1c1ccc([N+](=O)[O-])cc1

{"c7_c8_n9_o10_angle_degrees": 0, "energy_kcal_per_mol": 0.0}
{"c7_c8_n9_o10_angle_degrees": 30, "energy_kcal_per_mol": 0.9}
{"c7_c8_n9_o10_angle_degrees": 60, "energy_kcal_per_mol": 3.6}
{"c7_c8_n9_o10_angle_degrees": 90, "energy_kcal_per_mol": 5.5}
{"c7_c8_n9_o10_angle_degrees": 120, "energy_kcal_per_mol": 3.6}
{"c7_c8_n9_o10_angle_degrees": 150, "energy_kcal_per_mol": 0.9}
{"c7_c8_n9_o10_angle_degrees": 180, "energy_kcal_per_mol": 0.0}
{"c7_c8_n9_o10_angle_degrees": 210, "energy_kcal_per_mol": 0.9}
{"c7_c8_n9_o10_angle_degrees": 240, "energy_kcal_per_mol": 3.6}
{"c7_c8_n9_o10_angle_degrees": 270, "energy_kcal_per_mol": 5.5}
{"c7_c8_n9_o10_angle_degrees": 300, "energy_kcal_per_mol": 3.6}
{"c7_c8_n9_o10_angle_degrees": 330, "energy_kcal_per_mol": 0.9}